**Electron affinities of radicals (calculated, isolated molecules, 298.15 K, from a machine-learned potential, ±0.5 kcal/mol)**

radical: anion, electron affinity (kcal/mol)
- C1CC2[N]COC2N1: C1CC2[N-]COC2N1, 27.8
- C1CC2NCSCC2[N]1: C1CC2NCSCC2[N-]1, 25.4
- C1CC2[N]SCC12: C1CC2[N-]SCC12, 19.6
- C1CC2OCCC2C[N]1: C1CC2OCCC2C[N-]1, 22.1
- C1CC2OCCC2[N]1: C1CC2OCCC2[N-]1, 22.1